**Tautomeric equilibria, computed (isolated molecules, 298.15 K, from a machine-learned potential, ±1.5 kJ/mol)**

tautomer A: tautomer B; ΔH (A to B) (kJ/mol); ΔG (A to B) (kJ/mol); B at equilibrium (%)
N#Cc1ccc(N)[nH]1: N#CC1=CCC(N)=N1; 28; 29; <1
N#Cc1ccc(N)[nH]1: N#CC1=CCC(=N)N1; 46; 46; <1
N#Cc1ccc(O)[nH]1: N#CC1=CCC(=O)N1; -15; -16; >99
N#Cc1ccc(O)[nH]1: N#CC1=CCC(O)=N1; 25; 26; <1